Bond dissociation enthalpies (calculated, gas phase, 298.15 K, ±0.5 kcal/mol)

O=S(=O)(CCO)NCCO:

bond: radicals formed; bond dissociation enthalpy (kcal/mol)
- C-S: O=[S](=O)NCCO + [CH2]CO; 76.4
- C-C: [CH2]S(=O)(=O)NCCO + [CH2]O; 91.0
- C-O: [CH2]CS(=O)(=O)NCCO + hydroxyl radical, [OH]; 95.5
- N-S: O=[S](=O)CCO + [NH]CCO; 74.9
- C-N: [NH]S(=O)(=O)CCO + [CH2]CO; 90.7
- C-C: [CH2]NS(=O)(=O)CCO + [CH2]O; 84.2
- C-O: [CH2]CNS(=O)(=O)CCO + hydroxyl radical, [OH]; 96.2
- C-H: O=S(=O)([CH]CO)NCCO + hydrogen atom, [H]; 99.5
- C-H: O=S(=O)(C[CH]O)NCCO + hydrogen atom, [H]; 93.7
- O-H: [O]CCS(=O)(=O)NCCO + hydrogen atom, [H]; 105.7
- N-H: O=S(=O)(CCO)[N]CCO + hydrogen atom, [H]; 101.0
- C-H: O=S(=O)(CCO)N[CH]CO + hydrogen atom, [H]; 94.4
- C-H: O=S(=O)(CCO)NC[CH]O + hydrogen atom, [H]; 92.6
- O-H: [O]CCNS(=O)(=O)CCO + hydrogen atom, [H]; 105.7

COCOP(OC)OC:

- C-O: methyl radical, [CH3] + COP(OC)OC[O]; 82.9
- C-O: methoxy radical, C[O] + [CH2]OP(OC)OC; 89.6
- C-O: [CH2]OC + COP([O])OC; 61.1
- O-P: COC[O] + CO[P]OC; 94.2
- O-P: COCO[P]OC + methoxy radical, C[O]; 95.5
- C-O: COCOP([O])OC + methyl radical, [CH3]; 58.3
- C-H: [CH2]OCOP(OC)OC + hydrogen atom, [H]; 97.4
- C-H: CO[CH]OP(OC)OC + hydrogen atom, [H]; 97.2
- C-H: [CH2]OP(OC)OCOC + hydrogen atom, [H]; 98.5

CCSCN(C)C:

- C-C: methyl radical, [CH3] + [CH2]SCN(C)C; 81.6
- C-S: ethyl radical, [CH2]C + CN(C)C[S]; 71.8
- C-S: CC[S] + [CH2]N(C)C; 66.1
- C-N: [CH2]SCC + C[N]C; 72.6
- C-N: CCSC[N]C + methyl radical, [CH3]; 78.7
- C-H: [CH2]CSCN(C)C + hydrogen atom, [H]; 100.1
- C-H: C[CH]SCN(C)C + hydrogen atom, [H]; 92.0
- C-H: CCS[CH]N(C)C + hydrogen atom, [H]; 88.9
- C-H: [CH2]N(C)CSCC + hydrogen atom, [H]; 92.2

O=C(CCO)ON=Cc1ccc([N+](=O)[O-])cc1:

- C-C: O=[C]ON=Cc1ccc([N+](=O)[O-])cc1 + [CH2]CO; 94.6
- C-C: [CH2]C(=O)ON=Cc1ccc([N+](=O)[O-])cc1 + [CH2]O; 85.1
- C-O: [CH2]CC(=O)ON=Cc1ccc([N+](=O)[O-])cc1 + hydroxyl radical, [OH]; 96.3
- C-O: O=[C]CCO + [O]N=Cc1ccc([N+](=O)[O-])cc1; 72.9
- N-O: [O]C(=O)CCO + [N]=Cc1ccc([N+](=O)[O-])cc1; 54.0
- C-C: [CH]=NOC(=O)CCO + O=[N+]([O-])c1cc[c]cc1; 112.1
- C-H: O=C([CH]CO)ON=Cc1ccc([N+](=O)[O-])cc1 + hydrogen atom, [H]; 96.3
- C-H: O=C(C[CH]O)ON=Cc1ccc([N+](=O)[O-])cc1 + hydrogen atom, [H]; 95.1
- O-H: [O]CCC(=O)ON=Cc1ccc([N+](=O)[O-])cc1 + hydrogen atom, [H]; 107.7
- C-H: O=C(CCO)ON=[C]c1ccc([N+](=O)[O-])cc1 + hydrogen atom, [H]; 103.3
- C-H: O=C(CCO)ON=Cc1[c]cc([N+](=O)[O-])cc1 + hydrogen atom, [H]; 113.9
- C-H: O=C(CCO)ON=Cc1c[c]c([N+](=O)[O-])cc1 + hydrogen atom, [H]; 116.0
- C-N: O=C(CCO)ON=Cc1cc[c]cc1 + O=[N+][O-]; 72.7

C=CC(SC=CB(O)O)C1CCC1:

- C-C: vinyl radical, [CH]=C + OB(O)C=CS[CH]C1CCC1; 94.9
- C-S: C=C[CH]C1CCC1 + OB(O)C=C[S]; 54.6
- C-S: C=CC([S])C1CCC1 + [CH]=CB(O)O; 87.1
- C-B: [CH]=CSC(C=C)C1CCC1 + O[B]O; 118.3
- B-O: C=CC(SC=C[B]O)C1CCC1 + hydroxyl radical, [OH]; 149.3
- C-C: C=C[CH]SC=CB(O)O + [CH]1CCC1; 74.3
- C-H: [CH]=CC(SC=CB(O)O)C1CCC1 + hydrogen atom, [H]; 113.2
- C-H: C=[C]C(SC=CB(O)O)C1CCC1 + hydrogen atom, [H]; 108.5
- C-H: C=C[C](SC=CB(O)O)C1CCC1 + hydrogen atom, [H]; 83.8
- C-H: C=CC(S[C]=CB(O)O)C1CCC1 + hydrogen atom, [H]; 102.2
- C-H: C=CC(SC=[C]B(O)O)C1CCC1 + hydrogen atom, [H]; 106.3
- O-H: C=CC(SC=CB([O])O)C1CCC1 + hydrogen atom, [H]; 110.3
- C-H: C=CC(SC=CB(O)O)[C]1CCC1 + hydrogen atom, [H]; 99.0
- C-H: C=CC(SC=CB(O)O)C1[CH]CC1 + hydrogen atom, [H]; 100.9
- C-H: C=CC(SC=CB(O)O)C1C[CH]C1 + hydrogen atom, [H]; 100.1

COCSCCO:

- C-O: methyl radical, [CH3] + [O]CSCCO; 81.8
- C-O: methoxy radical, C[O] + [CH2]SCCO; 81.0
- C-S: [CH2]OC + OCC[S]; 73.5
- C-S: COC[S] + [CH2]CO; 77.5
- C-C: [CH2]SCOC + [CH2]O; 83.0
- C-O: [CH2]CSCOC + hydroxyl radical, [OH]; 96.1
- C-H: [CH2]OCSCCO + hydrogen atom, [H]; 98.7
- C-H: CO[CH]SCCO + hydrogen atom, [H]; 94.3
- C-H: COCS[CH]CO + hydrogen atom, [H]; 95.5
- C-H: COCSC[CH]O + hydrogen atom, [H]; 93.0
- O-H: COCSCC[O] + hydrogen atom, [H]; 108.4